Heats of reaction (calculated, gas phase, 298.15 K, ±1.8 to 4 kJ/mol):

reaction	type	heat of reaction (kJ/mol)
CC(Cl)C=O + C -> CC + O=CCCl	exchange of groups with methane	26.8
CS(=O)(=O)CC(=O)c1cccc(C(F)(F)F)c1 + ClCl -> CS(=O)(=O)C(Cl)C(=O)c1cccc(C(F)(F)F)c1 + Cl	chlorination of a saturated carbon	-91.5
CP(C)C(O)Cc1ccnnn1 + ClCl -> CP(C)C(O)Cc1nnncc1Cl + Cl	chlorination of the aromatic ring	-112.3
C[Si](C)(C)OC=CBr + C=CC=C -> C[Si](C)(C)OC1CC=CCC1Br	Diels-Alder reaction with 1,3-butadiene	-178.7
COc1ccc(CC(N)=O)cc1 + C -> CC(N)=O + COc1ccc(C)cc1	exchange of groups with methane	14.8
C=CCCC(CC(=O)O)C(=O)O + Br -> CC(Br)CCC(CC(=O)O)C(=O)O	addition of hydrogen bromide to the C=C bond	-80.8
NCCC(CO)OC(F)(F)F -> NCCC(C=O)OC(F)(F)F + [H][H]	loss of hydrogen from the alcohol	86.4
O=C(O)C1CCCC1[N+](=O)[O-] -> O=[N+]([O-])C1CCCC1 + O=C=O	loss of carbon dioxide	-27.1
COc1cocc1Cc1ccccc1 + ClCl -> ClCOc1cocc1Cc1ccccc1 + Cl	chlorination of a saturated carbon	-125.0
O=CCC(CCF)C1CO1 + C -> C=O + CCC(CCF)C1CO1	exchange of groups with methane	48.7
COC(=O)c1cccc(S)n1 + O -> CO + O=C(O)c1cccc(S)n1	hydrolysis of the C(=O)-O bond	10.2
C#Cc1ccccc1O + [H][H] -> C=Cc1ccccc1O	hydrogenation of the C#C bond to C=C	-157.9